Conformers of O=Cc1cccc(C(=O)NCC2CC2)c1, computed (gas phase, atoms numbered as in the SMILES, hydrogens last, ±0.1 kcal/mol):

conformer: shape | energy above the lowest (kcal/mol)
1: O1-C2-C3-C4 180°; C6-C7-C8-O9 18°; C7-C8-N10-C11 175°; C8-N10-C11-C12 -106°; N10-C11-C12-C13 -81° | 0.00
2: O1-C2-C3-C4 1°; C6-C7-C8-O9 158°; C7-C8-N10-C11 -176°; C8-N10-C11-C12 -170°; N10-C11-C12-C13 -79° | 0.21
3: O1-C2-C3-C4 -1°; C6-C7-C8-O9 -159°; C7-C8-N10-C11 173°; C8-N10-C11-C12 -81°; N10-C11-C12-C13 -82° | 0.24
4: O1-C2-C3-C4 0°; C6-C7-C8-O9 -156°; C7-C8-N10-C11 180°; C8-N10-C11-C12 95°; N10-C11-C12-C13 -149° | 0.34
5: O1-C2-C3-C4 -1°; C6-C7-C8-O9 -22°; C7-C8-N10-C11 176°; C8-N10-C11-C12 -112°; N10-C11-C12-C13 -81° | 0.83